# Calculated geometry of N#C/C=C\c1cccc(Br)c1, C9H6BrN (isolated molecules, Å, at the energy minimum)

Rotational constants (GHz): 2.639, 0.322, 0.287

17
C9H6BrN
C 0.388 0.139 -0.096
H -2.343 -1.832 -2.037
C -1.824 -0.827 -0.200
C 1.576 1.389 1.783
H -1.070 0.219 1.497
C -1.589 -1.284 -1.494
C 1.482 0.866 0.547
C -0.854 -0.123 0.498
N -0.226 1.328 3.635
C 0.624 -0.319 -1.398
C 0.569 1.344 2.792
H 1.574 -0.125 -1.876
C -0.359 -1.020 -2.078
H 2.357 0.998 -0.078
H -2.779 -1.024 0.266
H 2.487 1.895 2.070
Br -0.013 -1.624 -3.833